# Calculated acidities (gas phase, 298.15 K, ±2 kJ/mol)

## COc1ccc(C=C(O)CCO)cc1

| ion formed | atom | deprotonation enthalpy (kJ/mol) |
| --- | --- | --- |
| COc1ccc(C=C([O-])CCO)cc1 | O | 1400 |

## COc1ccc(CC(O)=CN(C)C)cc1

| ion formed | atom | deprotonation enthalpy (kJ/mol) |
| --- | --- | --- |
| COc1ccc(CC([O-])=CN(C)C)cc1 | O | 1491 |

## CS(=O)(=O)C=C(O)CC(F)(F)F

| ion formed | atom | deprotonation enthalpy (kJ/mol) |
| --- | --- | --- |
| CS(=O)(=O)C=C([O-])CC(F)(F)F | O | 1370 |
| [CH2-]S(=O)(=O)C=C(O)CC(F)(F)F | C | 1489 |

## CS(=O)(=O)CC(O)=CC1CC1

| ion formed | atom | deprotonation enthalpy (kJ/mol) |
| --- | --- | --- |
| CS(=O)(=O)CC([O-])=CC1CC1 | O | 1432 |
| CS(=O)(=O)[CH-]C(O)=CC1CC1 | C | 1466 |
| [CH2-]S(=O)(=O)CC(O)=CC1CC1 | C | 1502 |

## CS(=O)(=O)CC(O)=CC1CCC1

| ion formed | atom | deprotonation enthalpy (kJ/mol) |
| --- | --- | --- |
| CS(=O)(=O)CC([O-])=CC1CCC1 | O | 1423 |
| CS(=O)(=O)[CH-]C(O)=CC1CCC1 | C | 1462 |
| [CH2-]S(=O)(=O)CC(O)=CC1CCC1 | C | 1493 |

## CS(=O)(=O)CC(O)=CCc1ccccc1

| ion formed | atom | deprotonation enthalpy (kJ/mol) |
| --- | --- | --- |
| CS(=O)(=O)CC([O-])=CCc1ccccc1 | O | 1413 |
| CS(=O)(=O)[CH-]C(O)=CCc1ccccc1 | C | 1457 |
| [CH2-]S(=O)(=O)CC(O)=CCc1ccccc1 | C | 1487 |

## CS(=O)(=O)CC(O)=C[SiH3]

| ion formed | atom | deprotonation enthalpy (kJ/mol) |
| --- | --- | --- |
| CS(=O)(=O)CC([O-])=C[SiH3] | O | 1388 |
| CS(=O)(=O)[CH-]C(O)=C[SiH3] | C | 1425 |
| [CH2-]S(=O)(=O)CC(O)=C[SiH3] | C | 1477 |

## CS(=O)(=O)CC(O)=Cc1ccc(Cl)cc1

| ion formed | atom | deprotonation enthalpy (kJ/mol) |
| --- | --- | --- |
| CS(=O)(=O)CC([O-])=Cc1ccc(Cl)cc1 | O | 1369 |
| CS(=O)(=O)[CH-]C(O)=Cc1ccc(Cl)cc1 | C | 1416 |
| [CH2-]S(=O)(=O)CC(O)=Cc1ccc(Cl)cc1 | C | 1469 |

## CSC=C(C)O

| ion formed | atom | deprotonation enthalpy (kJ/mol) |
| --- | --- | --- |
| CSC=C(C)[O-] | O | 1469 |

## CSCC(O)=CC(F)F

| ion formed | atom | deprotonation enthalpy (kJ/mol) |
| --- | --- | --- |
| CSCC([O-])=CC(F)F | O | 1413 |